(AgI)16 clusters by shape (machine-learned potential, ±0.4 kcal/mol), calculated:

| shape | neighbours per atom | length × width × height (Å) | energy above the lowest of the shapes tried (kcal/mol) |
| --- | --- | --- | --- |
| hollow cage | 3.0 | 9.5 × 9.3 × 9.0 | 21.7 |
| irregular | 3.1 | 11.9 × 9.1 × 5.0 | 0.0 |

Lowest (Å):
I -1.584 -0.035 6.783
Ag 1.269 -0.046 5.886
Ag -0.825 -1.683 4.689
I 1.769 -2.641 5.308
Ag -0.796 1.629 4.710
I 1.800 2.557 5.370
I -2.515 -2.258 2.642
I -2.451 2.197 2.638
Ag -0.935 -0.066 1.844
Ag 1.263 -2.301 2.612
Ag -0.883 -3.802 1.151
I 1.728 -4.710 1.318
Ag 1.323 2.292 2.668
I 1.777 0.006 1.163
Ag -0.819 3.792 1.205
I 1.789 4.704 1.381
I -1.780 -0.005 -1.155
I -1.726 4.718 -1.306
Ag -1.268 2.306 -2.598
I -1.786 -4.699 -1.371
Ag -1.317 -2.288 -2.661
Ag 0.823 -3.789 -1.194
Ag 0.931 0.053 -1.836
I 2.454 -2.201 -2.636
Ag 0.884 3.806 -1.140
I 2.509 2.253 -2.629
I -1.777 2.643 -5.293
Ag 0.818 1.685 -4.676
I -1.799 -2.557 -5.362
Ag -1.275 0.048 -5.873
Ag 0.796 -1.625 -4.704
I 1.578 0.043 -6.776

---

(BeO)9 clusters by shape (machine-learned potential, ±0.017 eV):

shape,neighbours per atom,length × width × height (Å),energy above the lowest of the shapes tried (eV)
irregular,3.1,4.0 × 3.4 × 3.3,0.00
stack of 3 rings of 6 atoms,3.3,3.5 × 3.4 × 3.2,0.35

Lowest (Å):
18
Be9O9
Be      0.046      0.344      0.348
O      -0.628     -0.070      1.640
Be      0.042      0.338      2.936
O      -0.617      1.666     -0.017
Be     -1.027      1.663      1.644
O      -0.623      1.657      3.306
Be      0.059      2.978      0.355
O      -0.610      3.393      1.649
Be      0.055      2.971      2.943
O       1.632      0.226      0.217
Be      2.188      0.205      1.645
O       1.628      0.218      3.072
Be      2.194      1.651      0.210
O       3.019      1.643      1.651
Be      2.189      1.643      3.089
O       1.647      3.082      0.225
Be      2.202      3.089      1.653
O       1.642      3.074      3.079

---

(LiF)5 clusters by shape (machine-learned potential, ±0.4 kcal/mol):

shape,neighbours per atom,length × width × height (Å),energy above the lowest (kcal/mol)
flat sheet,2.6,7.0 × 2.1 × 0.0,9.7
flat ring,2.0,5.4 × 5.3 × 0.0,12.2
irregular,2.8,3.1 × 2.9 × 2.9,0.0

Lowest (Å):
F (1.55, 0.47, -2.30); Li (1.94, 1.95, -1.27); F (2.68, 1.48, 0.30); Li (0.96, 1.52, 0.85); F (0.26, 2.18, -0.65); F (3.28, -1.42, -0.82); Li (0.15, 0.44, -1.10); Li (2.67, -0.85, -2.27); F (0.67, -0.22, 0.49); Li (2.50, -0.36, 0.32)

---

(ZnO)20 clusters by shape (±0.017 eV):

| shape | neighbours per atom | length × width × height (Å) | energy above the lowest of the shapes tried (eV) |
| --- | --- | --- | --- |
| hollow cage | 3.0 | 8.6 × 7.8 × 5.0 | 0.00 |
| stack of 4 rings of 10 atoms | 3.5 | 6.5 × 6.2 × 6.1 | 2.20 |
| stack of 5 rings of 8 atoms | 3.6 | 8.0 × 5.0 × 5.0 | 1.44 |

Lowest (Å):
O 2.283 -0.067 3.463
Zn 0.649 -0.492 4.414
Zn 2.121 -1.778 2.642
O 0.604 -2.274 3.727
Zn 2.080 1.278 2.179
O -0.820 0.596 4.657
Zn -0.566 2.175 3.597
O 0.977 2.768 2.715
O 2.490 -2.339 0.906
O 2.473 0.895 0.355
Zn 2.509 -0.876 -0.333
Zn -0.826 -2.656 2.569
Zn 1.247 -3.653 0.422
O -0.454 -3.965 1.293
Zn -2.118 0.114 3.293
O -2.181 -1.351 2.151
O -2.275 1.929 2.739
Zn 0.451 3.744 1.222
Zn -2.238 2.292 0.907
O -1.320 3.868 0.452
Zn 2.241 2.301 -0.917
O 1.315 3.874 -0.464
O 2.200 -1.346 -2.152
O 2.279 1.933 -2.748
Zn 2.131 0.117 -3.297
O 0.487 -3.966 -1.287
Zn 0.853 -2.658 -2.567
Zn -1.215 -3.659 -0.417
Zn -2.491 -0.887 0.331
O -2.464 -2.353 -0.905
O -2.464 0.882 -0.362
Zn -0.455 3.738 -1.234
O -0.977 2.758 -2.726
Zn -2.072 1.262 -2.186
Zn 0.569 2.170 -3.606
O 0.831 0.590 -4.663
O -0.579 -2.286 -3.726
Zn -0.631 -0.506 -4.417
Zn -2.099 -1.794 -2.642
O -2.267 -0.085 -3.468